## Calculated conformers (gas phase, atoms numbered as in the SMILES, hydrogens last, from a machine-learned potential, ±0.004 eV)

### C=C/C=C(\CO)C(=O)c1ccc(C(F)(F)F)cc1

| conformer | shape | ΔE (eV) |
| --- | --- | --- |
| 1 | C1-C2-C3-C4 -180°; C3-C4-C5-O6 -101°; C4-C5-O6-H25 -62°; C3-C4-C7-O8 151°; C4-C7-C9-C10 148°; hydrogen bond O6-H···O8 2.17 Å | 0.000 |
| 2 | C1-C2-C3-C4 -179°; C3-C4-C5-O6 101°; C4-C5-O6-H25 61°; C3-C4-C7-O8 -151°; C4-C7-C9-C10 36°; hydrogen bond O6-H···O8 2.15 Å | 0.002 |
| 3 | C1-C2-C3-C4 38°; C3-C4-C5-O6 -92°; C4-C5-O6-H25 -63°; C3-C4-C7-O8 147°; C4-C7-C9-C10 -35° | 0.101 |
| 4 | C1-C2-C3-C4 179°; C3-C4-C5-O6 -95°; C4-C5-O6-H25 59°; C3-C4-C7-O8 -149°; C4-C7-C9-C10 37° | 0.127 |
| 5 | C1-C2-C3-C4 -178°; C3-C4-C5-O6 -123°; C4-C5-O6-H25 58°; C3-C4-C7-O8 41°; C4-C7-C9-C10 -149° | 0.179 |

### O/N=C(/F)c1cccn1C(F)F

| conformer | shape | ΔE (eV) |
| --- | --- | --- |
| 1 | H13-O1-N2-C3 -179°; N2-C3-C5-C6 -9°; C8-N9-C10-F11 -90° | 0.000 |
| 2 | H13-O1-N2-C3 175°; N2-C3-C5-C6 -135°; C8-N9-C10-F11 62° | 0.014 |
| 3 | H13-O1-N2-C3 -178°; N2-C3-C5-C6 138°; C8-N9-C10-F11 129° | 0.076 |
| 4 | H13-O1-N2-C3 -176°; N2-C3-C5-C6 -22°; C8-N9-C10-F11 -111° | 0.084 |

17
O/N=C(/F)c1cccn1C(F)F conformer 1, 0.000 eV
O 0.8924 -2.5141 -1.6854
N 1.8951 -1.8204 -1.0091
C 1.4397 -0.8210 -0.3677
F 2.3896 -0.1452 0.2966
C 0.1027 -0.2876 -0.2368
C -1.0440 -0.6371 -0.9228
C -2.0914 0.1930 -0.4647
C -1.5716 1.0265 0.4886
N -0.2391 0.7351 0.6461
C 0.6215 1.4932 1.4969
F 1.1808 2.5145 0.8142
F -0.1242 2.0395 2.4757
H 1.3902 -3.2276 -2.0902
H -1.1006 -1.4073 -1.6668
H -3.1154 0.1759 -0.7915
H -2.0315 1.7925 1.0840
H 1.4058 0.8901 1.9330

17
O/N=C(/F)c1cccn1C(F)F conformer 2, 0.014 eV
O 1.7080 -1.5277 0.9715
N 0.5125 -2.0915 1.4404
C -0.4782 -1.3303 1.2027
F -1.6348 -1.7608 1.7060
C -0.5791 -0.0346 0.5531
C -1.3049 1.0495 0.9879
C -1.0485 2.1208 0.0964
C -0.1884 1.6579 -0.8632
N 0.1126 0.3478 -0.5822
C 0.7654 -0.5110 -1.5048
F 1.9880 -0.0251 -1.7929
F 0.0838 -0.5343 -2.6742
H 2.3607 -2.1570 1.2866
H -1.9246 1.0625 1.8671
H -1.4471 3.1177 0.1542
H 0.2258 2.1331 -1.7340
H 0.8489 -1.5169 -1.1146

17
O/N=C(/F)c1cccn1C(F)F conformer 3, 0.076 eV
O 0.8269 -2.3378 0.4026
N 1.5373 -1.9502 -0.7422
C 1.3840 -0.7122 -0.9806
F 2.1170 -0.2591 -1.9989
C 0.6294 0.3369 -0.3164
C 1.0725 1.6208 -0.0893
C 0.0472 2.3161 0.5904
C -1.0029 1.4488 0.7430
N -0.6540 0.2391 0.1941
C -1.5452 -0.8790 0.0839
F -1.5280 -1.3329 -1.1818
F -2.7900 -0.4516 0.3582
H 1.0625 -3.2654 0.4710
H 2.0375 1.9944 -0.3830
H 0.0685 3.3376 0.9247
H -1.9746 1.5884 1.1763
H -1.2882 -1.6938 0.7483

17
O/N=C(/F)c1cccn1C(F)F conformer 4, 0.084 eV
O -2.5447 1.3782 -1.0763
N -1.3697 1.6468 -1.7823
C -0.3511 1.1147 -1.2373
F 0.7909 1.3438 -1.8832
C -0.2327 0.3332 -0.0215
C -1.0751 0.3004 1.0690
C -0.5251 -0.5899 2.0214
C 0.6302 -1.0903 1.4877
N 0.8245 -0.5314 0.2472
C 1.9169 -0.9261 -0.5716
F 2.8260 0.0569 -0.7070
F 1.4942 -1.2583 -1.8042
H -3.2055 1.7826 -1.6424
H -1.9822 0.8671 1.1552
H -0.9341 -0.8390 2.9838
H 1.3358 -1.8032 1.8766
H 2.4016 -1.7856 -0.1152